# Reaction enthalpies from bond strengths (computed, isolated molecules, 298.15 K, bond dissociation enthalpies in kJ/mol, machine-learned potential, ±2 kJ/mol)

CC(=O)c1cnc(C#N)nc1 + hydrogen bromide (Br) -> CC(=O)Br + N#Cc1ncccn1; broken C-C in CC(=O)c1cnc(C#N)nc1 409.8, Br-H in hydrogen bromide (Br) 364.7; formed C-Br in CC(=O)Br 290.0, C-H in N#Cc1ncccn1 481.7; ΔH 774.5 - 771.7 = 2.8 kJ/mol

CC(=O)c1cnc(C(C)=O)nc1 + hydrogen bromide (Br) -> CC(=O)c1cnc(Br)nc1 + acetaldehyde (CC=O); broken C-C in CC(=O)c1cnc(C(C)=O)nc1 380.5, Br-H in hydrogen bromide (Br) 364.7; formed C-Br in CC(=O)c1cnc(Br)nc1 325.7, C-H in acetaldehyde (CC=O) 372.9; ΔH 745.2 - 698.6 = 46.6 kJ/mol